Enthalpies of isomers, computed (gas phase, 298.15 K):

C18H34N2OS (±4 kJ/mol):

| isomer | ΔH relative to the lowest isomer listed (kJ/mol) |
| --- | --- |
| CC(C)O/N=C/[C@@H]1C[C@@H](CC[C@@H]2CS2)CC[C@]1(N)C(C)(C)C | 0.0 |
| NN(CCC[C@@H]1CCCCCO1)[C@@]12CCCCC[C@@H]1[C@H](S)C2 | 28.9 |

C4H8O3 (±0.7 kJ/mol):

| isomer | ΔH relative to the lowest isomer listed (kJ/mol) |
| --- | --- |
| OC/C=C(\O)CO | 0.0 |
| OC/C=C(/O)CO | 16.3 |